Calculated acidities of CC(=O)CNC(=O)NCC(N)=O (isolated molecules, 298.15 K, ±2 kJ/mol)

| ion formed | atom | deprotonation enthalpy (kJ/mol) |
| --- | --- | --- |
| CC(=O)[CH-]NC(=O)NCC(N)=O | C | 1412.2 |
| [CH2-]C(=O)CNC(=O)NCC(N)=O | C | 1425.8 |
| CC(=O)C[N-]C(=O)NCC(N)=O | N | 1430.2 |
| CC(=O)CNC(=O)[N-]CC(N)=O | N | 1436.7 |
| CC(=O)CNC(=O)NCC([NH-])=O | N | 1457.8 |
| CC(=O)CNC(=O)N[CH-]C(N)=O | C | 1511.7 |